**Calculated conformers (isolated molecules, atoms numbered as in the SMILES, hydrogens last, ±0.1 kcal/mol)**

C=C[C@H](OC/C=C/C1CCC1)C1CCC1

| conformer | shape | ΔE (kcal/mol) |
| --- | --- | --- |
| 1 | C1-C2-C3-O4 -120°; C2-C3-O4-C5 73°; C3-O4-C5-C6 70°; O4-C5-C6-C7 -124°; C6-C7-C8-C9 -129° | 0.00 |
| 2 | C1-C2-C3-O4 -122°; C2-C3-O4-C5 74°; C3-O4-C5-C6 -173°; O4-C5-C6-C7 -121°; C6-C7-C8-C9 126° | 0.76 |
| 3 | C1-C2-C3-O4 10°; C2-C3-O4-C5 83°; C3-O4-C5-C6 76°; O4-C5-C6-C7 -121°; C6-C7-C8-C9 128° | 0.97 |
| 4 | C1-C2-C3-O4 7°; C2-C3-O4-C5 86°; C3-O4-C5-C6 76°; O4-C5-C6-C7 -114°; C6-C7-C8-C9 132° | 1.06 |
| 5 | C1-C2-C3-O4 1°; C2-C3-O4-C5 160°; C3-O4-C5-C6 -164°; O4-C5-C6-C7 -125°; C6-C7-C8-C9 -131° | 2.32 |

C=C[C@H](OC/C=C\C1CCC1)C1CCC1

| conformer | shape | ΔE (kcal/mol) |
| --- | --- | --- |
| 1 | C1-C2-C3-O4 13°; C2-C3-O4-C5 80°; C3-O4-C5-C6 -168°; O4-C5-C6-C7 114°; C6-C7-C8-C9 131° | 0.00 |
| 2 | C1-C2-C3-O4 -126°; C2-C3-O4-C5 68°; C3-O4-C5-C6 173°; O4-C5-C6-C7 126°; C6-C7-C8-C9 125° | 0.08 |
| 3 | C1-C2-C3-O4 -123°; C2-C3-O4-C5 70°; C3-O4-C5-C6 175°; O4-C5-C6-C7 124°; C6-C7-C8-C9 -133° | 0.17 |
| 4 | C1-C2-C3-O4 11°; C2-C3-O4-C5 80°; C3-O4-C5-C6 -167°; O4-C5-C6-C7 116°; C6-C7-C8-C9 128° | 0.31 |
| 5 | C1-C2-C3-O4 -124°; C2-C3-O4-C5 69°; C3-O4-C5-C6 175°; O4-C5-C6-C7 114°; C6-C7-C8-C9 122° | 0.68 |

CCC(OC)(OC)P(C)C

| conformer | shape | ΔE (kcal/mol) |
| --- | --- | --- |
| 1 | C1-C2-C3-O4 -173°; C2-C3-O4-C5 -56°; C2-C3-O6-C7 -175°; C2-C3-P8-C9 -153° | 0.00 |
| 2 | C1-C2-C3-O4 174°; C2-C3-O4-C5 -172°; C2-C3-O6-C7 56°; C2-C3-P8-C9 -31° | 1.34 |
| 3 | C1-C2-C3-O4 -68°; C2-C3-O4-C5 -170°; C2-C3-O6-C7 53°; C2-C3-P8-C9 162° | 2.03 |
| 4 | C1-C2-C3-O4 -55°; C2-C3-O4-C5 -73°; C2-C3-O6-C7 -170°; C2-C3-P8-C9 27° | 2.81 |
| 5 | C1-C2-C3-O4 63°; C2-C3-O4-C5 -112°; C2-C3-O6-C7 -53°; C2-C3-P8-C9 -171° | 3.17 |

O=C[C@H]1CC[C@H](CO)C1

| conformer | shape | ΔE (kcal/mol) |
| --- | --- | --- |
| 1 | O1-C2-C3-C4 -2°; C5-C6-C7-O8 -179°; C6-C7-O8-H19 -176° | 0.00 |
| 2 | O1-C2-C3-C4 -110°; C5-C6-C7-O8 -174°; C6-C7-O8-H19 -59° | 0.31 |
| 3 | O1-C2-C3-C4 -119°; C5-C6-C7-O8 -59°; C6-C7-O8-H19 -178° | 0.32 |
| 4 | O1-C2-C3-C4 -119°; C5-C6-C7-O8 61°; C6-C7-O8-H19 67° | 0.35 |
| 5 | O1-C2-C3-C4 -1°; C5-C6-C7-O8 63°; C6-C7-O8-H19 178° | 0.49 |

C#Cc1cocc1SC

| conformer | shape | ΔE (kcal/mol) |
| --- | --- | --- |
| 1 | C6-C7-S8-C9 -117° | 0.00 |
| 2 | C6-C7-S8-C9 0° | 0.66 |

15
C#Cc1cocc1SC conformer 1, 0.00 kcal/mol
C -0.806 -2.259 -1.515
C -0.914 -1.197 -0.951
C -1.012 0.042 -0.269
C -1.897 1.046 -0.511
O -1.707 2.075 0.350
C -0.667 1.729 1.154
C -0.195 0.498 0.836
S 1.074 -0.364 1.665
C 2.290 -0.470 0.332
H -0.724 -3.193 -2.012
H -2.688 1.159 -1.229
H -0.380 2.443 1.903
H 1.874 -1.003 -0.519
H 3.134 -1.030 0.729
H 2.619 0.522 0.037

15
C#Cc1cocc1SC conformer 2, 0.66 kcal/mol
C -0.901 0.668 3.322
C -0.969 0.242 2.195
C -1.007 -0.238 0.862
C -1.993 -0.961 0.266
O -1.682 -1.240 -1.017
C -0.458 -0.681 -1.259
C 0.008 -0.052 -0.149
S 1.488 0.820 0.116
C 2.218 0.653 -1.517
H -0.850 1.041 4.314
H -2.934 -1.332 0.629
H -0.066 -0.818 -2.248
H 1.575 1.098 -2.273
H 3.162 1.191 -1.489
H 2.408 -0.392 -1.751

O=[N+]([O-])c1nc2ccc(CO)cc2[nH]1

| conformer | shape | ΔE (kcal/mol) |
| --- | --- | --- |
| 1 | O1-N2-C4-N5 1°; C8-C9-C10-O11 -156°; C9-C10-O11-H19 66° | 0.00 |
| 2 | O1-N2-C4-N5 -179°; C8-C9-C10-O11 -180°; C9-C10-O11-H19 180° | 0.10 |
| 3 | O1-N2-C4-N5 -180°; C8-C9-C10-O11 45°; C9-C10-O11-H19 -172° | 1.17 |